Proton affinities (calculated, gas phase, 298.15 K, from a machine-learned potential, ±0.02 eV):

CN(CCO)C(=O)CC=O:

ion formed	atom	proton affinity (eV)
CN(CCO)C(=[OH+])CC=O	O	9.725

CN(CCO)C(=O)CCN:

ion formed	atom	proton affinity (eV)
CN(CCO)C(=O)CC[NH3+]	N	10.174
CN(CCO)C(=[OH+])CCN	O	10.159

CN(CCO)C(=O)CCc1ccccc1:

ion formed	atom	proton affinity (eV)
CN(CCO)C(=[OH+])CCc1ccccc1	O	9.768

CN(CCO)C(=O)CO:

ion formed	atom	proton affinity (eV)
CN(CCO)C(=[OH+])CO	O	9.608

CN(CCO)C(=O)CS:

ion formed	atom	proton affinity (eV)
CN(CCO)C(=[OH+])CS	O	9.622
CN(CCO)C(=O)C[SH2+]	S	8.677

CN(CCc1ccccc1)C(=O)CC(=O)O:

ion formed	atom	proton affinity (eV)
CN(CCc1ccccc1)C(=[OH+])CC(=O)O	O	9.618

CN(CCc1ccccc1)C(=O)CC(C)(C)C:

ion formed	atom	proton affinity (eV)
CN(CCc1ccccc1)C(=[OH+])CC(C)(C)C	O	9.792

CN(CCc1ccccc1)C(=O)CC(F)(F)F:

ion formed	atom	proton affinity (eV)
CN(CCc1ccccc1)C(=[OH+])CC(F)(F)F	O	9.443